Enthalpies of isomers, computed (gas phase, 298.15 K)

C9H11NO2 (±0.2 kcal/mol)

isomer: enthalpy above the lowest of these (kcal/mol)
NC[C@H](C=O)/C=C/c1ccco1: 0.0
NC[C@H](C=O)/C=C\c1ccco1: 0.5

C13H15NO (±0.2 kcal/mol)

O=C(CC1CCC1)/N=C/c1ccccc1: 0.0
O=C(CC1CCC1)/N=C\c1ccccc1: 2.6

C15H11N7OS (±0.3 kcal/mol)

C(=C\n1cnnn1)/c1cocc1CSc1cccc2ncnnc12: 0.0
C(=C/n1cnnn1)/c1cocc1CSc1cccc2ncnnc12: 3.2

C7H6OS (±0.4 kcal/mol)

CC(=C=O)c1cccs1: 0.0
O=C=CCc1cccs1: 2.6
OCC#Cc1cccs1: 24.1
SC#CCc1ccco1: 34.5
SC1=C[C@H]1c1ccco1: 47.5

C10H11NO2 (±0.6 kcal/mol)

CNC(=O)c1cccc(C(C)=O)c1: 0.0
CCNC(=O)c1cccc(C=O)c1: 4.3
Nc1cccc(/C=C/CC(=O)O)c1: 5.4
Cc1cccc(C(=O)NCC=O)c1: 5.8
NC(=O)C/C=C/c1cccc(O)c1: 8.0
NC(=O)c1cccc(/C=C/CO)c1: 12.7
CC(=O)O/C=C/c1cccc(N)c1: 13.0
C=Cc1cccc(C(=O)OCN)c1: 14.5
C=CCNC(=O)c1cccc(O)c1: 16.5
C=CCOC(=O)c1cccc(N)c1: 17.2
Cc1cccc(/C=C/C[N+](=O)[O-])c1: 80.4
CC/C=C/c1cccc([N+](=O)[O-])c1: 80.9

C12H20F2OS2Si (±0.3 kcal/mol)

C[Si](C)(CC(F)F)[C@]12C[C@H]3CSS[C@H]3[C@H]1CCO2: 0.0
C[Si](C)(CC(F)F)[C@]12C[C@H]3CSS[C@@H]3[C@H]1CCO2: 3.0
C[Si](C)(CC(F)F)[C@]12C[C@H]3CSS[C@H]3[C@@H]1CCO2: 12.4
C[Si](C)(CC(F)F)[C@]12C[C@H]3CSS[C@@H]3[C@@H]1CCO2: 32.4